**Conformers of C#C[C@H](C=C)S/C=C\c1ccc(C#N)cc1 (calculated, isolated molecules, atoms numbered as in the SMILES, hydrogens last, ±0.004 eV)**

conformer: shape | ΔE (eV)
- 1: C2-C3-C4-C5 -4°; C2-C3-S6-C7 64°; C3-S6-C7-C8 171°; C7-C8-C9-C10 20° | 0.000
- 2: C2-C3-C4-C5 -5°; C2-C3-S6-C7 63°; C3-S6-C7-C8 -166°; C7-C8-C9-C10 160° | 0.001
- 3: C2-C3-C4-C5 -6°; C2-C3-S6-C7 -64°; C3-S6-C7-C8 -164°; C7-C8-C9-C10 -23° | 0.038
- 4: C2-C3-C4-C5 125°; C2-C3-S6-C7 -175°; C3-S6-C7-C8 -172°; C7-C8-C9-C10 -16° | 0.043